## Computed electron affinities of radicals (gas phase, 298.15 K, machine-learned potential, ±2 kJ/mol)

radical: anion, electron affinity (kJ/mol)
CSc1ccc2ccc(C[NH])cc2n1: CSc1ccc2ccc(C[NH-])cc2n1, 125.7
CSc1ccc2ccc(C[NH])nc2c1: CSc1ccc2ccc(C[NH-])nc2c1, 126.6
CSc1ccc2ccc(C[O])cc2n1: CSc1ccc2ccc(C[O-])cc2n1, 226.8
CSc1ccc2ccc([NH])nc2c1: CSc1ccc2ccc([NH-])nc2c1, 232.3
CSc1ccc2ccc([O])cc2n1: CSc1ccc2ccc([O-])cc2n1, 261.5
CSc1ccc2ccc([O])nc2c1: CSc1ccc2ccc([O-])nc2c1, 292.0